Computed reaction enthalpies from bond strengths (isolated molecules, 298.15 K, bond dissociation enthalpies in kJ/mol, ±2 kJ/mol)

CC(C)(CC#N)c1ccccc1 + hydrogen bromide (Br) -> CC(C)(Br)CC#N + benzene (c1ccccc1): ΔH 15 kJ/mol
  broken: C-C in CC(C)(CC#N)c1ccccc1 415, Br-H in hydrogen bromide (Br) 365
  formed: C-Br in CC(C)(Br)CC#N 294, C-H in benzene (c1ccccc1) 471